Torsional profiles (computed, isolated molecules, the rest relaxed at each angle, atoms numbered as in the SMILES, hydrogens last, ±0.004 eV):

N#CCCBr

| C2-C3-C4-Br5 angle (degrees) | torsional energy (eV) |
| --- | --- |
| 0 | 0.268 |
| 15 | 0.236 |
| 30 | 0.161 |
| 45 | 0.081 |
| 60 | 0.036 |
| 75 | 0.040 |
| 90 | 0.085 |
| 105 | 0.140 |
| 120 | 0.165 |
| 135 | 0.138 |
| 150 | 0.078 |
| 165 | 0.022 |
| 180 | 0.000 |
| 195 | 0.022 |
| 210 | 0.078 |
| 225 | 0.138 |
| 240 | 0.165 |
| 255 | 0.140 |
| 270 | 0.085 |
| 285 | 0.040 |
| 300 | 0.036 |
| 315 | 0.081 |
| 330 | 0.161 |
| 345 | 0.236 |

C1=C(c2ccco2)CCC1

| C1-C2-C3-C4 angle (degrees) | torsional energy (eV) |
| --- | --- |
| 0 | 0.061 |
| 15 | 0.064 |
| 30 | 0.078 |
| 45 | 0.108 |
| 60 | 0.151 |
| 75 | 0.197 |
| 90 | 0.236 |
| 105 | 0.244 |
| 120 | 0.191 |
| 135 | 0.114 |
| 150 | 0.051 |
| 165 | 0.012 |
| 180 | 0.000 |
| 195 | 0.012 |
| 210 | 0.051 |
| 225 | 0.114 |
| 240 | 0.191 |
| 255 | 0.244 |
| 270 | 0.236 |
| 285 | 0.197 |
| 300 | 0.151 |
| 315 | 0.108 |
| 330 | 0.078 |
| 345 | 0.064 |

FC(F)(F)OC=S

| C2-O5-C6-S7 angle (degrees) | torsional energy (eV) |
| --- | --- |
| 0 | 0.001 |
| 15 | 0.018 |
| 30 | 0.068 |
| 45 | 0.141 |
| 60 | 0.217 |
| 75 | 0.263 |
| 90 | 0.268 |
| 105 | 0.239 |
| 120 | 0.185 |
| 135 | 0.118 |
| 150 | 0.057 |
| 165 | 0.015 |
| 180 | 0.000 |
| 195 | 0.015 |
| 210 | 0.057 |
| 225 | 0.118 |
| 240 | 0.185 |
| 255 | 0.239 |
| 270 | 0.268 |
| 285 | 0.263 |
| 300 | 0.217 |
| 315 | 0.141 |
| 330 | 0.068 |
| 345 | 0.018 |

C1=CC(Cc2ccccc2)C=C1

| C3-C4-C5-C6 angle (degrees) | torsional energy (eV) |
| --- | --- |
| 0 | 0.080 |
| 15 | 0.065 |
| 30 | 0.054 |
| 45 | 0.037 |
| 60 | 0.013 |
| 75 | 0.000 |
| 90 | 0.002 |
| 105 | 0.000 |
| 120 | 0.014 |
| 135 | 0.035 |
| 150 | 0.052 |
| 165 | 0.064 |
| 180 | 0.079 |
| 195 | 0.064 |
| 210 | 0.052 |
| 225 | 0.035 |
| 240 | 0.014 |
| 255 | 0.000 |
| 270 | 0.002 |
| 285 | 0.000 |
| 300 | 0.013 |
| 315 | 0.037 |
| 330 | 0.054 |
| 345 | 0.065 |